Calculated proton affinities (gas phase, 298.15 K, from a machine-learned potential, ±1.9 kJ/mol)

**O=C(O)CC1C=CC=C1**

ion formed,atom,proton affinity (kJ/mol)
OC(=[OH+])CC1C=CC=C1,O,840.5

**OB(O)C1C=CC=C1**

ion formed,atom,proton affinity (kJ/mol)
OB([OH2+])C1C=CC=C1,O,774.9

**OC1C=CC=C1**

ion formed,atom,proton affinity (kJ/mol)
[OH2+]C1C=CC=C1,O,779.8

**OCCC1C=CC=C1**

ion formed,atom,proton affinity (kJ/mol)
[OH2+]CCC1C=CC=C1,O,833.1